## Bond dissociation enthalpies (calculated, isolated molecules, 298.15 K, some bonds left out, from a machine-learned potential, ±2 kJ/mol)

### Fc1ccc(C2C=CC3=CC=CC32)cc1

| bond | radicals formed | bond dissociation enthalpy (kJ/mol) |
| --- | --- | --- |
| C-H | Fc1ccc(C2C=CC3=CC=C[C]32)cc1 + [H] | 308.5 |
| C-H | Fc1ccc([C]2C=CC3=CC=CC23)cc1 + [H] | 312.0 |
| C-C | Fc1cc[c]cc1 + [CH]1C=CC2=CC=CC12 | 354.4 |
| C-H | Fc1c[c]c(C2C=CC3=CC=CC32)cc1 + [H] | 472.9 |
| C-H | Fc1ccc(C2[C]=CC3=CC=CC32)cc1 + [H] | 478.1 |
| C-H | Fc1ccc(C2C=[C]C3=CC=CC32)cc1 + [H] | 479.2 |
| C-H | Fc1ccc(C2C=CC3=C[C]=CC32)cc1 + [H] | 479.6 |
| C-H | Fc1[c]cc(C2C=CC3=CC=CC32)cc1 + [H] | 480.9 |
| C-H | Fc1ccc(C2C=CC3=[C]C=CC32)cc1 + [H] | 483.0 |
| C-H | Fc1ccc(C2C=CC3=CC=[C]C32)cc1 + [H] | 483.9 |
| C-F | [F] + [c]1ccc(C2C=CC3=CC=CC32)cc1 | 529.5 |

### C#CCOC(=O)NC[N+](=O)[O-]

| bond | radicals formed | bond dissociation enthalpy (kJ/mol) |
| --- | --- | --- |
| C-N | C#CCOC(=O)N[CH2] + O=[N+][O-] | 233.8 |
| C-O | C#C[CH2] + [O]C(=O)NC[N+](=O)[O-] | 322.7 |
| C-H | C#C[CH]OC(=O)NC[N+](=O)[O-] + [H] | 367.8 |
| C-H | C#CCOC(=O)N[CH][N+](=O)[O-] + [H] | 372.1 |
| C-N | C#CCOC([NH])=O + [CH2][N+](=O)[O-] | 408.8 |
| C-N | C#CCO[C]=O + [NH]C[N+](=O)[O-] | 425.1 |
| C-O | C#CC[O] + O=[C]NC[N+](=O)[O-] | 427.1 |
| N-H | C#CCOC(=O)[N]C[N+](=O)[O-] + [H] | 468.9 |
| C-C | [C]#C + [CH2]OC(=O)NC[N+](=O)[O-] | 507.9 |
| C-H | [C]#CCOC(=O)NC[N+](=O)[O-] + [H] | 559.5 |

### O=C(O)CBS

| bond | radicals formed | bond dissociation enthalpy (kJ/mol) |
| --- | --- | --- |
| S-H | O=C(O)CB[S] + [H] | 361.1 |
| C-C | O=[C]O + [CH2]BS | 365.2 |
| C-H | O=C(O)[CH]BS + [H] | 386.3 |
| C-B | [CH2]C(=O)O + [BH]S | 416.2 |
| B-H | O=C(O)C[B]S + [H] | 436.2 |
| O-H | [O]C(=O)CBS + [H] | 458.5 |
| C-O | O=[C]CBS + [OH] | 458.9 |
| B-S | [BH]CC(=O)O + [SH] | 475.9 |

### NCCNC(=O)CC(N)=O

| bond | radicals formed | bond dissociation enthalpy (kJ/mol) |
| --- | --- | --- |
| C-C | [CH2]N + [CH2]NC(=O)CC(N)=O | 326.8 |
| C-C | [CH2]C(=O)NCCN + N[C]=O | 362.8 |
| C-C | NCCN[C]=O + [CH2]C(N)=O | 364.4 |
| C-N | [NH2] + [CH2]CNC(=O)CC(N)=O | 369.9 |
| C-H | NC[CH]NC(=O)CC(N)=O + [H] | 387.7 |
| C-H | NCCNC(=O)[CH]C(N)=O + [H] | 388.5 |
| C-H | N[CH]CNC(=O)CC(N)=O + [H] | 389.5 |
| N-H | [NH]CCNC(=O)CC(N)=O + [H] | 420.5 |
| C-N | [NH]CCN + NC(=O)C[C]=O | 421.6 |
| C-N | [CH2]CN + [NH]C(=O)CC(N)=O | 422.7 |
| C-N | NCCNC(=O)C[C]=O + [NH2] | 428.2 |
| N-H | NCC[N]C(=O)CC(N)=O + [H] | 463.5 |
| N-H | [NH]C(=O)CC(=O)NCCN + [H] | 479.0 |

### CC(=O)NC1CN1C(N)=O

| bond | radicals formed | bond dissociation enthalpy (kJ/mol) |
| --- | --- | --- |
| C-C | [CH3] + NC(=O)N1CC1N[C]=O | 379.8 |
| C-N | CC(=O)NC1C[N]1 + N[C]=O | 381.1 |
| C-N | C[C]=O + [NH]C1CN1C(N)=O | 401.1 |
| C-H | [CH2]C(=O)NC1CN1C(N)=O + [H] | 412.4 |
| C-H | CC(=O)N[C]1CN1C(N)=O + [H] | 432.1 |
| C-H | CC(=O)NC1[CH]N1C(N)=O + [H] | 435.4 |
| C-N | CC(=O)NC1CN1[C]=O + [NH2] | 441.0 |
| C-N | CC([NH])=O + NC(=O)N1[CH]C1 | 445.1 |
| N-H | CC(=O)[N]C1CN1C(N)=O + [H] | 453.9 |
| N-H | CC(=O)NC1CN1C([NH])=O + [H] | 481.5 |

### COC(=O)C1CC(C(=O)O)C(=O)O1

| bond | radicals formed | bond dissociation enthalpy (kJ/mol) |
| --- | --- | --- |
| C-C | COC(=O)C1C[CH]C(=O)O1 + O=[C]O | 363.4 |
| C-C | CO[C]=O + O=C(O)C1C[CH]OC1=O | 377.1 |
| C-H | COC(=O)C1C[C](C(=O)O)C(=O)O1 + [H] | 380.4 |
| C-O | [CH3] + [O]C(=O)C1CC(C(=O)O)C(=O)O1 | 382.5 |
| C-H | COC(=O)[C]1CC(C(=O)O)C(=O)O1 + [H] | 382.9 |
| C-H | [CH2]OC(=O)C1CC(C(=O)O)C(=O)O1 + [H] | 419.9 |
| C-H | COC(=O)C1[CH]C(C(=O)O)C(=O)O1 + [H] | 422.2 |
| C-O | C[O] + O=[C]C1CC(C(=O)O)C(=O)O1 | 427.2 |
| C-O | COC(=O)C1CC([C]=O)C(=O)O1 + [OH] | 467.1 |
| O-H | COC(=O)C1CC(C([O])=O)C(=O)O1 + [H] | 469.8 |

### OCC(=C[SiH3])C1CC1

| bond | radicals formed | bond dissociation enthalpy (kJ/mol) |
| --- | --- | --- |
| C-O | [OH] + [CH2]C(=C[SiH3])C1CC1 | 332.9 |
| C-H | O[CH]C(=C[SiH3])C1CC1 + [H] | 336.8 |
| Si-H | OCC(=C[SiH2])C1CC1 + [H] | 377.3 |
| C-C | [CH2]O + [SiH3]C=[C]C1CC1 | 384.5 |
| C-H | OCC(=C[SiH3])[C]1CC1 + [H] | 395.8 |
| C-Si | [CH]=C(CO)C1CC1 + [SiH3] | 409.6 |
| C-H | OCC(=[C][SiH3])C1CC1 + [H] | 430.4 |
| O-H | [O]CC(=C[SiH3])C1CC1 + [H] | 437.8 |
| C-C | OC[C]=C[SiH3] + [CH]1CC1 | 444.9 |
| C-H | OCC(=C[SiH3])C1[CH]C1 + [H] | 454.0 |

### OCCC(O)Br

| bond | radicals formed | bond dissociation enthalpy (kJ/mol) |
| --- | --- | --- |
| C-Br | O[CH]CCO + [Br] | 291.2 |
| C-C | [CH2]O + [CH2]C(O)Br | 367.0 |
| C-C | [CH2]CO + O[CH]Br | 383.4 |
| C-H | O[CH]CC(O)Br + [H] | 401.7 |
| C-O | [OH] + [CH2]CC(O)Br | 404.6 |
| C-H | OCC[C](O)Br + [H] | 405.5 |
| C-O | OCC[CH]Br + [OH] | 415.6 |
| O-H | [O]CCC(O)Br + [H] | 444.1 |
| O-H | [O]C(Br)CCO + [H] | 447.7 |